# Enthalpies of isomers (calculated, gas phase, 298.15 K, ±0.2 kcal/mol)

## C13H16N2O4S

| isomer | enthalpy above the lowest of these (kcal/mol) |
| --- | --- |
| C=C(CCO)[C@H]1COS[C@H]1CC(=O)c1cncc(O)n1 | 0.0 |
| C=C(CCO)[C@H]1COS[C@@H]1CC(=O)c1cncc(O)n1 | 1.8 |

## C10H21BrFNSi

| isomer | enthalpy above the lowest of these (kcal/mol) |
| --- | --- |
| C[Si](C)(C)[C@H]1CC[C@H](F)C[C@H](Br)CN1 | 0.0 |
| C[Si](C)(C)[C@H]1CC[C@@H](F)C[C@@H](Br)CN1 | 1.7 |
| C[Si](C)(C)[C@H]1CC[C@@H](F)C[C@H](Br)CN1 | 2.3 |
| C[Si](C)(C)[C@H]1CC[C@H](F)C[C@@H](Br)CN1 | 2.5 |

## C11H18N4O

| isomer | enthalpy above the lowest of these (kcal/mol) |
| --- | --- |
| C[C@H](c1c[nH]nn1)[C@]12CCCC[C@H]1OCN2 | 0.0 |
| C[C@H](c1c[nH]nn1)[C@@]12CCCC[C@@H]1OCN2 | 0.8 |
| C[C@H](c1c[nH]nn1)[C@@]12CCCC[C@H]1OCN2 | 6.3 |
| C[C@H](c1c[nH]nn1)[C@]12CCCC[C@@H]1OCN2 | 7.2 |

## C9H10O3

| isomer | enthalpy above the lowest of these (kcal/mol) |
| --- | --- |
| C#CCC(=O)/C=C/CC(=O)OC | 0.0 |
| C#CCC(=O)/C=C\CC(=O)OC | 0.4 |